## Acidities of CP(C)C=CC=CN, calculated (gas phase, 298.15 K, machine-learned potential, ±0.5 kcal/mol)

ion formed: atom, deprotonation enthalpy (kcal/mol)
CP(C)C=CC=C[NH-]: N, 353.2